Computed conformers of C=CC(=S)Cc1ccc(C(F)(F)F)cc1 (isolated molecules, atoms numbered as in the SMILES, hydrogens last, machine-learned potential, ±0.4 kJ/mol)

conformer: shape | energy above the lowest (kJ/mol)
1: C1-C2-C3-S4 180°; C2-C3-C5-C6 74°; C3-C5-C6-C7 50°; C8-C9-C10-F11 73° | 0.00
2: C1-C2-C3-S4 -180°; C2-C3-C5-C6 -73°; C3-C5-C6-C7 131°; C8-C9-C10-F11 88° | 0.03
3: C1-C2-C3-S4 180°; C2-C3-C5-C6 -73°; C3-C5-C6-C7 131°; C8-C9-C10-F11 72° | 0.10
4: C1-C2-C3-S4 -173°; C2-C3-C5-C6 91°; C3-C5-C6-C7 -94°; C8-C9-C10-F11 51° | 2.59
5: C1-C2-C3-S4 -4°; C2-C3-C5-C6 66°; C3-C5-C6-C7 65°; C8-C9-C10-F11 -30° | 3.87